## Calculated deprotonation enthalpies (gas phase, 298.15 K, from a machine-learned potential, ±0.5 kcal/mol)

### CCCPS

| ion formed | atom | deprotonation enthalpy (kcal/mol) |
| --- | --- | --- |
| CCCP[S-] | S | 340.3 |

### O=C(CF)OCCO

| ion formed | atom | deprotonation enthalpy (kcal/mol) |
| --- | --- | --- |
| O=C([CH-]F)OCCO | C | 357.9 |
| O=C(CF)OCC[O-] | O | 363.4 |

### O=C(C=CO)CC1CC1

| ion formed | atom | deprotonation enthalpy (kcal/mol) |
| --- | --- | --- |
| O=C(C=C[O-])CC1CC1 | O | 340.1 |
| O=C(C=CO)[CH-]C1CC1 | C | 353.5 |

### CSCCCCCN

| ion formed | atom | deprotonation enthalpy (kcal/mol) |
| --- | --- | --- |
| CSCCCCC[NH-] | N | 390.7 |

### COC(=S)C[N+](=O)[O-]

| ion formed | atom | deprotonation enthalpy (kcal/mol) |
| --- | --- | --- |
| COC(=S)[CH-][N+](=O)[O-] | C | 328.9 |